## Vibrations of CC(=O)N[C@H](O)/C=C\C(=O)[N+](=O)[O-], C6H8N2O5 (computed, isolated molecules, harmonic)

Harmonic vibrations (cm^-1): 12, 22, 48, 70, 80, 109, 137, 201, 227, 259, 342, 373, 387, 395, 461, 477, 510, 534, 578, 603, 646, 688, 790, 800, 838, 855, 913, 1002, 1020, 1028, 1064, 1066, 1111, 1128, 1222, 1277, 1309, 1351, 1358, 1408, 1426, 1450, 1480, 1492, 1552, 1627, 1655, 1717, 1836, 3062, 3122, 3147, 3156, 3195, 3254, 3664, 3721
Zero-point energy: 96.1 kcal/mol
Entropy at 298.15 K (vibrations below 60 cm^-1 counted as 60): 488.2 J/(mol K)
Rotational constants (GHz): 1.499, 0.411, 0.380